Enthalpies of isomers (computed, isolated molecules, 298.15 K):

C14H28FNO2Si (±0.3 kcal/mol)

| isomer | ΔH relative to the lowest isomer listed (kcal/mol) |
| --- | --- |
| CC(C)(C)[C@@H]1CCC[C@](F)([N+](=O)[O-])C[C@H]1[Si](C)(C)C | 0.0 |
| CC(C)(C)[C@@H]1CCC[C@@](F)([N+](=O)[O-])C[C@H]1[Si](C)(C)C | 3.4 |
| CC(C)(C)[C@@H]1CCC[C@](F)([N+](=O)[O-])C[C@@H]1[Si](C)(C)C | 4.8 |
| CC(C)(C)[C@@H]1CCC[C@@](F)([N+](=O)[O-])C[C@@H]1[Si](C)(C)C | 4.9 |

C14H11NS (±0.3 kcal/mol)

| isomer | ΔH relative to the lowest isomer listed (kcal/mol) |
| --- | --- |
| N#Cc1ccc(C/C=C/c2cccs2)cc1 | 0.0 |
| N#Cc1ccc(C/C=C\c2cccs2)cc1 | 1.9 |

C14H19P (±0.2 kcal/mol)

| isomer | ΔH relative to the lowest isomer listed (kcal/mol) |
| --- | --- |
| Cc1ccc(/C=C/[C@@H]2C[C@H]2P(C)C)cc1 | 0.0 |
| Cc1ccc(/C=C/[C@@H]2C[C@@H]2P(C)C)cc1 | 0.6 |
| Cc1ccc(/C=C\[C@@H]2C[C@H]2P(C)C)cc1 | 1.5 |
| Cc1ccc(/C=C\[C@@H]2C[C@@H]2P(C)C)cc1 | 1.9 |

C5H10OS3 (±0.4 kcal/mol)

| isomer | ΔH relative to the lowest isomer listed (kcal/mol) |
| --- | --- |
| CC(=O)CCSSCS | 0.0 |
| CSCSSCC(C)=O | 3.9 |
| CSCOC(=S)CSC | 18.7 |
| C=CCSSC[S@@](C)=O | 32.6 |

C9H12N2 (±0.5 kcal/mol)

| isomer | ΔH relative to the lowest isomer listed (kcal/mol) |
| --- | --- |
| Cc1ccc(C(=N)CN)cc1 | 0.0 |
| C=CC[C@@H](N)c1ccncc1 | 13.0 |
| C=CC[C@@](N)(C#N)CC#CC | 48.9 |
| C#CCC[C@@](N)(C#N)CC=C | 53.5 |

C12H10S2 (±0.2 kcal/mol)

| isomer | ΔH relative to the lowest isomer listed (kcal/mol) |
| --- | --- |
| S/C=C/c1cccc(-c2cccs2)c1 | 0.0 |
| S/C=C\c1cccc(-c2cccs2)c1 | 0.3 |

C10H14 (±0.2 kcal/mol)

| isomer | ΔH relative to the lowest isomer listed (kcal/mol) |
| --- | --- |
| C#CC[C@@H]1CC[C@H]1C(=C)C | 0.0 |
| C#CC[C@@H]1CC[C@@H]1C(=C)C | 1.0 |

C15H14OS (±0.3 kcal/mol)

| isomer | ΔH relative to the lowest isomer listed (kcal/mol) |
| --- | --- |
| C(/Oc1ccccc1)=C(/c1cccs1)C1CC1 | 0.0 |
| C(/Oc1ccccc1)=C(\c1cccs1)C1CC1 | 2.0 |